Bond strengths of CC(CN)C[N+](=O)[O-], calculated (isolated molecules, 298.15 K, from a machine-learned potential, ±0.02 eV)

| bond | radicals formed | bond dissociation enthalpy (eV) |
| --- | --- | --- |
| C-C | methyl radical, [CH3] + NC[CH]C[N+](=O)[O-] | 3.862 |
| C-C | C[CH]C[N+](=O)[O-] + [CH2]N | 3.567 |
| C-N | [CH2]C(C)C[N+](=O)[O-] + amino radical, [NH2] | 3.774 |
| C-C | C[CH]CN + [CH2][N+](=O)[O-] | 3.959 |
| C-H | [CH2]C(CN)C[N+](=O)[O-] + hydrogen atom, [H] | 4.442 |
| C-H | C[C](CN)C[N+](=O)[O-] + hydrogen atom, [H] | 4.230 |
| C-H | CC([CH]N)C[N+](=O)[O-] + hydrogen atom, [H] | 3.992 |
| N-H | CC(C[NH])C[N+](=O)[O-] + hydrogen atom, [H] | 4.344 |
| C-H | CC([CH][N+](=O)[O-])CN + hydrogen atom, [H] | 4.223 |
| C-N | [CH2]C(C)CN + O=[N+][O-] | 2.758 |